Enthalpies of isomers (calculated, gas phase, 298.15 K):

C16H22O (±1.1 kJ/mol):

isomer: ΔH relative to the lowest isomer listed (kJ/mol)
CC(C)[C@@H]1CCC(=O)[C@H](Cc2ccccc2)C1: 0
CC(C)[C@@H]1CCC(=O)[C@@H](Cc2ccccc2)C1: 2

C5H10N2S (±0.8 kJ/mol):

C1C[C@@H]2NCS[C@@H]2N1: 0
C1C[C@@H]2NCS[C@H]2N1: 53

C11H18O2S (±1 kJ/mol):

O=C(O)[C@@]12CCC[C@H]1CCCSCC2: 0
O=C(O)[C@@]12CCC[C@@H]1CCCSCC2: 6

C4H6O3 (±1.4 kJ/mol):

CC(=O)OC(C)=O: 0
O=C1C[C@@H](O)CO1: 47
COC(=O)C(C)=O: 70
O=C(O)/C=C/CO: 71
O=CCCOC=O: 86
C=CC(=O)OCO: 86
C=COCC(=O)O: 111
O=C(O)[C@@H]1CCO1: 121
O=CC[C@@H](O)C=O: 122
O=CC(=O)CCO: 127
COC(=O)[C@@H]1CO1: 175
COC(=C=O)CO: 259

C7H11O2P (±1.9 kJ/mol):

C=CCC(=O)C(=O)P(C)C: 0
CP(C)C(=O)C(=O)C1CC1: 11

C8H10N2O4 (±3 kJ/mol):

O=C(O[C@@H]1CCOCO1)c1cn[nH]c1: 0
N[C@@](O)(COc1ccccc1)[N+](=O)[O-]: 191